Enthalpies of isomers (calculated, gas phase, 298.15 K, from a machine-learned potential, ±0.016 eV)

C15H30N2O:

| isomer | enthalpy above the lowest of these (eV) |
| --- | --- |
| CC(=O)N[C@H]1CC[C@@H](C(C)(C)C)[C@H](C(C)(C)C)N1 | 0.000 |
| CC(=O)N[C@H]1CC[C@@H](C(C)(C)C)[C@@H](C(C)(C)C)N1 | 0.267 |
| CC(=O)N[C@H]1CC[C@H](C(C)(C)C)[C@H](C(C)(C)C)N1 | 0.289 |

C11H16N4OS:

| isomer | enthalpy above the lowest of these (eV) |
| --- | --- |
| c1cc(N[C@H]2CO[C@@H]3CCNCS[C@@H]32)cnn1 | 0.000 |
| c1cc(N[C@H]2CO[C@H]3CCNCS[C@H]23)cnn1 | 0.002 |
| c1cc(N[C@H]2CO[C@@H]3CCNCS[C@H]32)cnn1 | 0.006 |
| c1cc(N[C@H]2CO[C@H]3CCNCS[C@@H]23)cnn1 | 0.009 |

C5H6N2O3:

| isomer | enthalpy above the lowest of these (eV) |
| --- | --- |
| COC(=O)c1cc(N)on1 | 0.000 |
| COC(=O)c1nonc1C | 0.834 |
| N#C[C@H]1OCC[C@@H]1[N+](=O)[O-] | 2.225 |
| CCc1cc([N+](=O)[O-])no1 | 3.067 |

C5H9N5O2:

| isomer | enthalpy above the lowest of these (eV) |
| --- | --- |
| NC(=O)OCCn1cnc(N)n1 | 0.000 |
| CNc1nc(CN)nn1C(=O)O | 0.114 |
| CC(=O)N[C@H](N)Nc1ncon1 | 1.114 |
| [N-]=[N+]=NC(=O)CC(=O)NCCN | 1.737 |
| CC(=O)NCN(C)c1nnno1 | 2.225 |
| CN(C)C(=O)c1[nH]nnc1NO | 3.204 |